Computed electron affinities of radicals (gas phase, 298.15 K, ±3 kJ/mol)

| radical | anion | electron affinity (kJ/mol) |
| --- | --- | --- |
| [O]C(=O)c1csc(Cc2ccccc2)n1 | O=C([O-])c1csc(Cc2ccccc2)n1 | 351 |